A distorted molecule, calculated forces (kJ/mol/Å, ±0.9) and positions (Å). Atoms in the order of the SMILES, hydrogens last

# OC[C@@H]1C=C[C@H](F)C=C1

Energy above the relaxed shape: 90.2 kJ/mol

O1: force (8.1, -1.7, -10.0); at (-1.163, 1.144, 1.730)
C2: force (-12.2, -42.1, 6.4); at (-1.323, -0.252, 1.603)
C3: force (-37.7, -292.8, 1.5); at (-0.456, -0.852, 0.488)
C4: force (-13.0, -31.6, 4.1); at (0.991, -0.567, 0.732)
C5: force (-1.1, -0.3, -3.9); at (1.780, 0.064, -0.136)
C6: force (-2.8, 0.7, -2.1); at (1.307, 0.542, -1.465)
F7: force (-0.7, -0.9, 0.9); at (1.544, 1.925, -1.556)
C8: force (12.1, 0.6, 1.4); at (-0.144, 0.299, -1.708)
C9: force (-8.2, -35.5, 14.5); at (-0.924, -0.346, -0.841)
H10: force (-1.1, 0.8, 1.7); at (-1.181, 1.533, 0.850)
H11: force (-0.6, 1.9, -1.5); at (-1.038, -0.679, 2.563)
H12: force (2.4, 1.5, 0.4); at (-2.371, -0.512, 1.415)
H13: force (58.3, 394.4, -14.1); at (-0.671, -2.261, 0.542)
H14: force (-1.8, 1.8, -0.9); at (1.393, -0.881, 1.688)
H15: force (-1.7, 1.2, 1.2); at (2.817, 0.261, 0.102)
H16: force (1.0, -1.3, -1.1); at (1.904, 0.103, -2.268)
H17: force (-2.1, 2.0, -0.5); at (-0.542, 0.664, -2.645)
H18: force (1.3, 1.3, 2.0); at (-1.970, -0.506, -1.081)